## Calculated tautomeric equilibria (gas phase, 298.15 K, from a machine-learned potential, ±0.4 kcal/mol)

tautomer A: tautomer B | ΔH (A to B) (kcal/mol) | ΔG (A to B) (kcal/mol)
C=C(C)S: CC(C)=S | -2.9 | -2.7
CC(C)C(=S)C=C(O)O: CC(C)C(=S)CC(=O)O | -2.1 | -3.4
CC(C)=C(S)C=C(O)O: CC(C)C(=S)CC(=O)O | -18.5 | -18.2
CC(C)C(S)=CC(=O)O: CC(C)C(=S)CC(=O)O | 5.0 | 4.4
CC(C)=C(S)CC(=O)O: CC(C)C(=S)CC(=O)O | 0.5 | 1.6
CC(C)=C(S)CCCl: CC(C)C(=S)CCCl | 0.8 | 2.0
CC(C)C(S)=CCCl: CC(C)C(=S)CCCl | -0.9 | -0.6
CC(C)CC(S)=C1CO1: CC(C)CC(=S)C1CO1 | -9.3 | -8.3
CC(C)C=C(S)C1CO1: CC(C)CC(=S)C1CO1 | -1.1 | -0.2
CC(C)C=C(N)S: CC(C)CC(N)=S | -14.6 | -14.2
CC(C)CC(=N)S: CC(C)CC(N)=S | -8.9 | -8.6
CC(C)CC(=O)S: CC(C)CC(O)=S | 4.3 | 4.7
CC(C)C=C(O)S: CC(C)CC(O)=S | -13.4 | -12.7
CC(C)C=CS: CC(C)CC=S | 0.9 | 1.5
C=C(F)S: CC(F)=S | -9.6 | -9.5
C=C([SiH3])S: CC([SiH3])=S | 0.8 | 0.4
CC=C(S)CC#N: CCC(=S)CC#N | 1.3 | 1.6
CCC(S)=CC#N: CCC(=S)CC#N | 4.6 | 4.5
CCC(=S)CC(=N)O: CCC(=S)CC(N)=O | -13.1 | -13.1
CCC(S)=CC(=N)O: CCC(=S)CC(N)=O | -11.7 | -11.7
CC=C(S)C=C(N)O: CCC(=S)CC(N)=O | -18.6 | -18.5